# Calculated reaction enthalpies from bond strengths (isolated molecules, 298.15 K, bond dissociation enthalpies in kJ/mol, ±3 kJ/mol)

CC(=O)c1ncnc2nc(S(N)(=O)=O)[nH]c12 + Cl (hydrogen chloride) → CC(=O)c1nc(Cl)nc2nc(S(N)(=O)=O)[nH]c12 + [H][H] (hydrogen)
Broken: C-H in CC(=O)c1ncnc2nc(S(N)(=O)=O)[nH]c12 461, Cl-H in Cl (hydrogen chloride) 431
Formed: C-Cl in CC(=O)c1nc(Cl)nc2nc(S(N)(=O)=O)[nH]c12 391, H-H in [H][H] (hydrogen) 435
ΔH = 892 - 826 = 66 kJ/mol